Binding of pairs of molecules (computed, isolated molecules, best geometry found, against the relaxed molecules far apart, ±0.4 kJ/mol):

| pair | binding energy (kJ/mol) | closest contact |
| --- | --- | --- |
| C[C@@H](Br)CN with ammonia, N | 17 | N···H 2.29 Å |
| O=C(O)CCP with aniline, Nc1ccccc1 | 26 | H···C 2.58 Å |
| N#CCC(F)F with tetrahydrofuran, C1CCOC1 | 31 | H···O 2.38 Å |
| C[P@@H]S with OC=O | 32 | H···O 2.16 Å |
| CSCC#CN with dimethylamine, CNC | 36 | H···N 2.02 Å |
| N[C@@H]1C=CCC1 with acetamide, CC(N)=O | 40 | N···H 2.02 Å |